**Electron affinities of radicals, computed (gas phase, 298.15 K, from a machine-learned potential, ±0.4 kcal/mol)**

| radical | anion | electron affinity (kcal/mol) |
| --- | --- | --- |
| [CH2]C(=O)OC(C)=N | [CH2-]C(=O)OC(C)=N | 53.4 |
| [O]C(=O)OCCO | O=C([O-])OCCO | 94.2 |